**Bond dissociation enthalpies, computed (isolated molecules, 298.15 K, some bonds left out, ±0.03 eV)**

**CC(=O)OCNc1cccc(OC(C)=O)c1**

bond: radicals formed, bond dissociation enthalpy (eV)
C-O: CC(=O)OCNc1cccc([O])c1 + C[C]=O, 3.283
C-N: [CH2]OC(C)=O + CC(=O)Oc1cccc([NH])c1, 3.423
C-O: CC([O])=O + [CH2]Nc1cccc(OC(C)=O)c1, 3.723
C-C: CC(=O)OCNc1cccc(O[C]=O)c1 + [CH3], 4.044
N-H: CC(=O)OC[N]c1cccc(OC(C)=O)c1 + [H], 4.064
C-C: [CH3] + CC(=O)Oc1cccc(NCO[C]=O)c1, 4.113
C-H: CC(=O)O[CH]Nc1cccc(OC(C)=O)c1 + [H], 4.270
C-H: [CH2]C(=O)Oc1cccc(NCOC(C)=O)c1 + [H], 4.272
C-H: [CH2]C(=O)OCNc1cccc(OC(C)=O)c1 + [H], 4.282
C-O: CC(=O)OCNc1c[c]ccc1 + CC([O])=O, 4.351
C-O: C[C]=O + CC(=O)Oc1cccc(NC[O])c1, 4.449
C-N: CC(=O)OC[NH] + CC(=O)Oc1c[c]ccc1, 4.557
C-H: CC(=O)OCNc1c[c]cc(OC(C)=O)c1 + [H], 4.896
C-H: CC(=O)OCNc1[c]ccc(OC(C)=O)c1 + [H], 4.938
C-H: CC(=O)OCNc1[c]c(OC(C)=O)ccc1 + [H], 4.955
C-H: CC(=O)OCNc1cc[c]c(OC(C)=O)c1 + [H], 4.996

**CC(=O)Oc1cccc(NCBr)c1**

C-Br: [CH2]Nc1cccc(OC(C)=O)c1 + [Br], 2.844
C-O: C[C]=O + [O]c1cccc(NCBr)c1, 3.307
C-N: CC(=O)Oc1cccc([NH])c1 + [CH2]Br, 3.338
N-H: CC(=O)Oc1cccc([N]CBr)c1 + [H], 3.991
C-C: [CH3] + O=[C]Oc1cccc(NCBr)c1, 4.049
C-H: CC(=O)Oc1cccc(N[CH]Br)c1 + [H], 4.190
C-H: [CH2]C(=O)Oc1cccc(NCBr)c1 + [H], 4.272
C-O: CC([O])=O + BrCNc1c[c]ccc1, 4.350
C-N: CC(=O)Oc1c[c]ccc1 + [NH]CBr, 4.517
C-H: CC(=O)Oc1[c]c(NCBr)ccc1 + [H], 4.904
C-H: CC(=O)Oc1c[c]cc(NCBr)c1 + [H], 4.906
C-H: CC(=O)Oc1cc[c]c(NCBr)c1 + [H], 4.946
C-H: CC(=O)Oc1[c]ccc(NCBr)c1 + [H], 4.982

**CC(=O)Oc1cccc(NCC#N)c1**

C-N: CC(=O)Oc1cccc([NH])c1 + [CH2]C#N, 2.771
C-O: C[C]=O + N#CCNc1cccc([O])c1, 3.299
C-H: CC(=O)Oc1cccc(N[CH]C#N)c1 + [H], 3.556
N-H: CC(=O)Oc1cccc([N]CC#N)c1 + [H], 3.866
C-C: [CH3] + N#CCNc1cccc(O[C]=O)c1, 4.048
C-H: [CH2]C(=O)Oc1cccc(NCC#N)c1 + [H], 4.272
C-O: CC([O])=O + N#CCNc1c[c]ccc1, 4.351
C-N: CC(=O)Oc1c[c]ccc1 + N#CC[NH], 4.418
C-C: [CH2]Nc1cccc(OC(C)=O)c1 + [C]#N, 4.723
C-H: CC(=O)Oc1[c]c(NCC#N)ccc1 + [H], 4.869
C-H: CC(=O)Oc1c[c]cc(NCC#N)c1 + [H], 4.904
C-H: CC(=O)Oc1cc[c]c(NCC#N)c1 + [H], 4.925
C-H: CC(=O)Oc1[c]ccc(NCC#N)c1 + [H], 5.022

**CC(=O)Oc1cccc(NCC(=O)O)c1**

C-N: CC(=O)Oc1cccc([NH])c1 + [CH2]C(=O)O, 3.030
C-O: C[C]=O + [O]c1cccc(NCC(=O)O)c1, 3.248
C-H: CC(=O)Oc1cccc(N[CH]C(=O)O)c1 + [H], 3.423
C-C: [CH2]Nc1cccc(OC(C)=O)c1 + O=[C]O, 3.646
N-H: CC(=O)Oc1cccc([N]CC(=O)O)c1 + [H], 3.845
C-C: [CH3] + O=[C]Oc1cccc(NCC(=O)O)c1, 4.065
C-H: [CH2]C(=O)Oc1cccc(NCC(=O)O)c1 + [H], 4.270
C-O: CC([O])=O + O=C(O)CNc1c[c]ccc1, 4.341
C-N: CC(=O)Oc1c[c]ccc1 + [NH]CC(=O)O, 4.399
C-O: CC(=O)Oc1cccc(NC[C]=O)c1 + [OH], 4.801
C-H: CC(=O)Oc1c[c]cc(NCC(=O)O)c1 + [H], 4.893
C-H: CC(=O)Oc1[c]c(NCC(=O)O)ccc1 + [H], 4.899
C-H: CC(=O)Oc1cc[c]c(NCC(=O)O)c1 + [H], 4.934
C-H: CC(=O)Oc1[c]ccc(NCC(=O)O)c1 + [H], 4.989

**CC(=O)Oc1cccc(NCC(C)(C)C)c1**

C-N: CC(=O)Oc1cccc([NH])c1 + [CH2]C(C)(C)C, 3.215
C-O: C[C]=O + CC(C)(C)CNc1cccc([O])c1, 3.239
C-C: [CH2]Nc1cccc(OC(C)=O)c1 + C[C](C)C, 3.394
N-H: CC(=O)Oc1cccc([N]CC(C)(C)C)c1 + [H], 3.786
C-C: C[C](C)CNc1cccc(OC(C)=O)c1 + [CH3], 3.799
C-H: CC(=O)Oc1cccc(N[CH]C(C)(C)C)c1 + [H], 3.972
C-C: [CH3] + CC(C)(C)CNc1cccc(O[C]=O)c1, 4.004
C-H: [CH2]C(=O)Oc1cccc(NCC(C)(C)C)c1 + [H], 4.286
C-O: CC([O])=O + CC(C)(C)CNc1c[c]ccc1, 4.336
C-N: CC(=O)Oc1c[c]ccc1 + CC(C)(C)C[NH], 4.338
C-H: [CH2]C(C)(C)CNc1cccc(OC(C)=O)c1 + [H], 4.404
C-H: CC(=O)Oc1[c]c(NCC(C)(C)C)ccc1 + [H], 4.850
C-H: CC(=O)Oc1c[c]cc(NCC(C)(C)C)c1 + [H], 4.874
C-H: CC(=O)Oc1cc[c]c(NCC(C)(C)C)c1 + [H], 4.918
C-H: CC(=O)Oc1[c]ccc(NCC(C)(C)C)c1 + [H], 5.018

**CC(=O)Oc1cccc(NCC(F)(F)F)c1**

C-N: CC(=O)Oc1cccc([NH])c1 + [CH2]C(F)(F)F, 3.227
C-O: C[C]=O + [O]c1cccc(NCC(F)(F)F)c1, 3.287
N-H: CC(=O)Oc1cccc([N]CC(F)(F)F)c1 + [H], 3.829
C-C: [CH2]Nc1cccc(OC(C)=O)c1 + F[C](F)F, 3.913
C-H: CC(=O)Oc1cccc(N[CH]C(F)(F)F)c1 + [H], 3.937
C-C: [CH3] + O=[C]Oc1cccc(NCC(F)(F)F)c1, 4.044
C-H: [CH2]C(=O)Oc1cccc(NCC(F)(F)F)c1 + [H], 4.270
C-O: CC([O])=O + FC(F)(F)CNc1c[c]ccc1, 4.353
C-N: CC(=O)Oc1c[c]ccc1 + [NH]CC(F)(F)F, 4.396
C-H: CC(=O)Oc1[c]c(NCC(F)(F)F)ccc1 + [H], 4.861
C-H: CC(=O)Oc1c[c]cc(NCC(F)(F)F)c1 + [H], 4.898
C-H: CC(=O)Oc1cc[c]c(NCC(F)(F)F)c1 + [H], 4.918
C-H: CC(=O)Oc1[c]ccc(NCC(F)(F)F)c1 + [H], 5.024
C-F: CC(=O)Oc1cccc(NC[C](F)F)c1 + [F], 5.532

**CC(=O)Oc1cccc(NCC2CC2)c1**

C-N: CC(=O)Oc1cccc([NH])c1 + [CH2]C1CC1, 3.110
C-O: C[C]=O + [O]c1cccc(NCC2CC2)c1, 3.241
N-H: CC(=O)Oc1cccc([N]CC2CC2)c1 + [H], 3.869
C-H: CC(=O)Oc1cccc(N[CH]C2CC2)c1 + [H], 3.935
C-C: [CH2]Nc1cccc(OC(C)=O)c1 + [CH]1CC1, 3.938
C-C: [CH3] + O=[C]Oc1cccc(NCC2CC2)c1, 4.015
C-H: [CH2]C(=O)Oc1cccc(NCC2CC2)c1 + [H], 4.270
C-O: CC([O])=O + [c]1cccc(NCC2CC2)c1, 4.338
C-N: CC(=O)Oc1c[c]ccc1 + [NH]CC1CC1, 4.403
C-H: CC(=O)Oc1cccc(NC[C]2CC2)c1 + [H], 4.652
C-H: CC(=O)Oc1cccc(NCC2[CH]C2)c1 + [H], 4.723
C-H: CC(=O)Oc1c[c]cc(NCC2CC2)c1 + [H], 4.886
C-H: CC(=O)Oc1[c]c(NCC2CC2)ccc1 + [H], 4.901
C-H: CC(=O)Oc1cc[c]c(NCC2CC2)c1 + [H], 4.934
C-H: CC(=O)Oc1[c]ccc(NCC2CC2)c1 + [H], 5.018

**CC(=O)Oc1cccc(NCCl)c1**

C-N: CC(=O)Oc1cccc([NH])c1 + [CH2]Cl, 3.266
C-O: C[C]=O + [O]c1cccc(NCCl)c1, 3.299
C-Cl: [CH2]Nc1cccc(OC(C)=O)c1 + [Cl], 3.418
N-H: CC(=O)Oc1cccc([N]CCl)c1 + [H], 4.009
C-C: [CH3] + O=[C]Oc1cccc(NCCl)c1, 4.039
C-H: CC(=O)Oc1cccc(N[CH]Cl)c1 + [H], 4.132
C-H: [CH2]C(=O)Oc1cccc(NCCl)c1 + [H], 4.271
C-O: CC([O])=O + ClCNc1c[c]ccc1, 4.348
C-N: CC(=O)Oc1c[c]ccc1 + [NH]CCl, 4.479
C-H: CC(=O)Oc1[c]c(NCCl)ccc1 + [H], 4.901
C-H: CC(=O)Oc1c[c]cc(NCCl)c1 + [H], 4.903
C-H: CC(=O)Oc1cc[c]c(NCCl)c1 + [H], 4.936
C-H: CC(=O)Oc1[c]ccc(NCCl)c1 + [H], 5.017